Conformers of C#CCCN(C=O)CCN (computed, gas phase, atoms numbered as in the SMILES, hydrogens last, ±0.1 kcal/mol)

conformer: shape | ΔE (kcal/mol)
1: C2-C3-C4-N5 63°; C3-C4-N5-C6 -112°; C4-N5-C6-O7 -174°; C4-N5-C8-C9 -117°; N5-C8-C9-N10 62° | 0.00
2: C2-C3-C4-N5 67°; C3-C4-N5-C6 70°; C4-N5-C6-O7 -5°; C4-N5-C8-C9 80°; N5-C8-C9-N10 62° | 0.15
3: C2-C3-C4-N5 -176°; C3-C4-N5-C6 -81°; C4-N5-C6-O7 -2°; C4-N5-C8-C9 78°; N5-C8-C9-N10 63° | 0.86
4: C2-C3-C4-N5 63°; C3-C4-N5-C6 -104°; C4-N5-C6-O7 -179°; C4-N5-C8-C9 97°; N5-C8-C9-N10 -66° | 1.22
5: C2-C3-C4-N5 180°; C3-C4-N5-C6 78°; C4-N5-C6-O7 -2°; C4-N5-C8-C9 70°; N5-C8-C9-N10 60° | 1.24